Computed forces (±0.2 kcal/mol/Å), one bond to hydrogen stretched or pressed. Atoms in the order of the SMILES, hydrogens last

molecule	bond	relaxed length (Å)	length (Å)	force on H, away from its neighbour (kcal/mol/Å)	energy above the relaxed shape (kcal/mol)
C/C(=C\c1ccc(C(F)(F)F)cc1)P(C)C	C1–H18	1.091	1.004	84.4	3.4